# Deprotonation enthalpies (calculated, gas phase, 298.15 K, from a machine-learned potential, ±0.5 kcal/mol)

## O=[N+]([O-])CCCCBr

ion formed: atom; deprotonation enthalpy (kcal/mol)
O=[N+]([O-])[CH-]CCCBr: C; 350.2

## O=[N+]([O-])CCCCCl

O=[N+]([O-])[CH-]CCCCl: C; 350.7

## OCCCCCCO

[O-]CCCCCCO: O; 358.5